# Conformers, computed (isolated molecules, atoms numbered as in the SMILES, hydrogens last, ±0.4 kJ/mol)

## NCc1ncccc1N

| conformer | shape | energy above the lowest (kJ/mol) |
| --- | --- | --- |
| 1 | H10-N1-C2-C3 -65°; N1-C2-C3-N4 122°; C7-C8-N9-H17 -18°; hydrogen bond N9-H···N1 2.15 Å | 0.0 |
| 2 | H10-N1-C2-C3 64°; N1-C2-C3-N4 6°; C7-C8-N9-H17 152° | 12.2 |

## N[C@H]1C[C@H]2CCN[C@]2(/C=C/c2ccc([N+](=O)[O-])c(S)c2)N1

| conformer | shape | energy above the lowest (kJ/mol) |
| --- | --- | --- |
| 1 | H22-N1-C2-C3 -61°; N7-C8-C9-C10 -113°; C9-C10-C11-C12 2°; C13-C14-N15-O16 -26°; C14-C18-S19-H37 17° | 0.0 |
| 2 | H22-N1-C2-C3 166°; N7-C8-C9-C10 -14°; C9-C10-C11-C12 12°; C13-C14-N15-O16 -154°; C14-C18-S19-H37 -16° | 3.1 |
| 3 | H22-N1-C2-C3 174°; N7-C8-C9-C10 -124°; C9-C10-C11-C12 -166°; C13-C14-N15-O16 151°; C14-C18-S19-H37 20° | 9.0 |
| 4 | H22-N1-C2-C3 105°; N7-C8-C9-C10 -139°; C9-C10-C11-C12 -164°; C13-C14-N15-O16 -27°; C14-C18-S19-H37 19° | 10.8 |
| 5 | H22-N1-C2-C3 166°; N7-C8-C9-C10 -2°; C9-C10-C11-C12 12°; C13-C14-N15-O16 24°; C14-C18-S19-H37 -16° | 12.0 |

## N[C@H]1C[C@H]2CCN[C@@]2(/C=C/c2ccc([N+](=O)[O-])c(S)c2)N1

| conformer | shape | energy above the lowest (kJ/mol) |
| --- | --- | --- |
| 1 | H22-N1-C2-C3 -51°; N7-C8-C9-C10 -7°; C9-C10-C11-C12 -9°; C13-C14-N15-O16 -26°; C14-C18-S19-H37 17° | 0.0 |
| 2 | H22-N1-C2-C3 -67°; N7-C8-C9-C10 8°; C9-C10-C11-C12 -13°; C13-C14-N15-O16 -154°; C14-C18-S19-H37 -16° | 2.8 |
| 3 | H22-N1-C2-C3 69°; N7-C8-C9-C10 8°; C9-C10-C11-C12 8°; C13-C14-N15-O16 156°; C14-C18-S19-H37 15° | 5.6 |
| 4 | H22-N1-C2-C3 -177°; N7-C8-C9-C10 118°; C9-C10-C11-C12 6°; C13-C14-N15-O16 25°; C14-C18-S19-H37 -15° | 6.0 |
| 5 | H22-N1-C2-C3 66°; N7-C8-C9-C10 128°; C9-C10-C11-C12 -6°; C13-C14-N15-O16 -26°; C14-C18-S19-H37 18° | 10.7 |